## Computed enthalpies of isomers of C9H10BrF3 (gas phase, 298.15 K, ±0.2 kcal/mol)

isomer: ΔH relative to the lowest isomer listed (kcal/mol)
C#C[C@H]1CCCC[C@@]1(Br)C(F)(F)F: 0.3
C#C[C@H]1CCCC[C@]1(Br)C(F)(F)F: 0.0